Geometry and vibrations of COC(=O)[C@@H](C=O)c1nccn1CCO, C9H12N2O4, calculated (isolated molecules, Å, at the energy minimum):

27
COC(=O)[C@@H](C=O)c1nccn1CCO C9H12N2O4
C 2.22 -0.32 2.62
O 1.41 -0.02 1.47
C 2.04 -0.15 0.29
O 3.20 -0.46 0.18
C 1.11 0.16 -0.87
C 1.81 -0.12 -2.19
O 1.81 0.68 -3.10
C -0.11 -0.70 -0.79
N -0.06 -2.01 -0.69
C -1.37 -2.42 -0.66
C -2.21 -1.34 -0.73
N -1.39 -0.23 -0.83
C -1.86 1.14 -0.85
C -1.96 1.74 0.55
O -0.70 1.97 1.13
H 1.58 -0.14 3.47
H 2.54 -1.35 2.58
H 3.09 0.34 2.64
H 0.86 1.22 -0.82
H 2.28 -1.11 -2.28
H -1.63 -3.46 -0.59
H -3.28 -1.25 -0.74
H -1.19 1.74 -1.46
H -2.84 1.14 -1.33
H -2.58 1.09 1.18
H -2.45 2.71 0.47
H -0.29 1.14 1.37

Frequencies (harmonic, cm-1): 43, 51, 61, 63, 78, 112, 127, 146, 164, 185, 208, 247, 291, 333, 356, 398, 444, 471, 508, 557, 628, 646, 665, 720, 736, 751, 853, 873, 887, 916, 936, 956, 1018, 1043, 1071, 1100, 1103, 1108, 1142, 1186, 1196, 1200, 1216, 1227, 1245, 1300, 1319, 1338, 1389, 1403, 1408, 1412, 1424, 1480, 1489, 1495, 1496, 1505, 1508, 1523, 1556, 1779, 1809, 3010, 3024, 3071, 3072, 3104, 3105, 3128, 3160, 3185, 3259, 3279, 3773
Zero-point energy: 562.6 kJ/mol
Entropy at 298.15 K (vibrations below 60 cm^-1 counted as 60): 520.6 J/(mol K)
Rotational constants (GHz): 0.687, 0.528, 0.456